**Bond lengths and angles of NC[C@@H]1NCC[C@@H]2[C@@H]1CCC[C@H]2C(F)(F)F (calculated, isolated molecules, atoms numbered as in the SMILES, hydrogens last)**

bond: length (Å)
- N1-C2: 1.457
- C2-C3: 1.526
- C3-N4: 1.466
- N4-C5: 1.458
- C5-C6: 1.523
- C6-C7: 1.530
- C7-C8: 1.538
- C8-C9: 1.525
- C9-C10: 1.520
- C10-C11: 1.521
- C11-C12: 1.531
- C12-C13: 1.516
- C13-F14: 1.341
- C13-F15: 1.341
- C13-F16: 1.342
- C8-C3: 1.538
- C12-C7: 1.541

angle: value (degrees)
- N1-C2-C3: 108.6
- C2-C3-N4: 108.9
- C2-C3-C8: 114.3
- N4-C3-C8: 112.8
- C3-N4-C5: 112.8
- N4-C5-C6: 114.4
- C5-C6-C7: 111.6
- C6-C7-C8: 109.5
- C6-C7-C12: 113.4
- C8-C7-C12: 109.2
- C7-C8-C9: 111.8
- C7-C8-C3: 112.7
- C9-C8-C3: 112.5
- C8-C9-C10: 110.9